# Reaction thermochemistry, computed (isolated molecules, 298.15 K, ±3 kJ/mol)

reaction                                                                                type                                             ΔH (kJ/mol)  ΔG (kJ/mol)
COc1ccc(C2COC(=O)C2OC)cc1 + ClCl -> COc1ccc(C2(Cl)COC(=O)C2OC)cc1 + Cl                  chlorination of a saturated carbon               -116         -112
COc1ccc(C2COC(=O)C2OC)cc1 + O[N+](=O)[O-] -> COc1ccc(C2COC(=O)C2OC)cc1[N+](=O)[O-] + O  nitration of the aromatic ring with nitric acid  -101         -94
COc1ccc(C2COC(=O)C2OC)cc1 + ClCl -> COc1ccc(C2COC(=O)C2OC)cc1Cl + Cl                    chlorination of the aromatic ring                -115         -112
COc1ccc(C2COC(=O)C2OC)cc1 + ClCl -> COc1ccc(C2COC(=O)C2OC)c(Cl)c1 + Cl                  chlorination of the aromatic ring                -121         -117
CC(C)CC(CO)c1ccc(N)cc1 + ClCl -> CC(C)CC(Cl)(CO)c1ccc(N)cc1 + Cl                        chlorination of a saturated carbon               -127         -122
CC(C)CC(CO)c1ccc(N)cc1 + C -> CC(C)CC(C)c1ccc(N)cc1 + CO                                exchange of groups with methane                  26           17
CC(C)CC(CO)c1ccc(N)cc1 -> C=C(CC(C)C)c1ccc(N)cc1 + O                                    loss of water                                    22           -25
CC(C)CC(CO)c1ccc(N)cc1 + ClCl -> CC(C)CC(CO)c1ccc(N)c(Cl)c1 + Cl                        chlorination of the aromatic ring                -126         -123
C#CCC#CCCC + ClCl -> C#CCC#CCCCCl + Cl                                                  chlorination of a saturated carbon               -123         -119
C#CCC#CCCC + [H][H] -> C#CCC=CCCC                                                       hydrogenation of the C#C bond to C=C             -172         -134
C#CCC#CCCC + ClCl -> C#CC(Cl)C#CCCC + Cl                                                chlorination of a saturated carbon               -99          -96
C#CCC#CCCC + C -> C#C + CCC#CCCC                                                        exchange of groups with methane                  17           16
CC(C)(C)C1COC(OS(C)(=O)=O)C1 + ClCl -> CC(C)(C)C1COC(OS(=O)(=O)CCl)C1 + Cl              chlorination of a saturated carbon               -95          -90
CC(C)(C)C1COC(OS(C)(=O)=O)C1 + N -> CC(C)(C)C1COC(N)C1 + CS(=O)(=O)O                    exchange of methylsulfonyloxy for amino          18           10
CC(C)(C)C1COC(OS(C)(=O)=O)C1 + ClCl -> CC(C)(C)C1(Cl)COC(OS(C)(=O)=O)C1 + Cl            chlorination of a saturated carbon               -121         -116
CC(C)(C)C1COC(OS(C)(=O)=O)C1 + C -> CC(C)C + CC1COC(OS(C)(=O)=O)C1                      exchange of groups with methane                  16           5
COC(=O)c1cc(Br)n[nH]1 + C -> COC=O + Cc1cc(Br)n[nH]1                                    exchange of groups with methane                  35           24
COC(=O)c1cc(Br)n[nH]1 + O -> CO + O=C(O)c1cc(Br)n[nH]1                                  hydrolysis of the C(=O)-O bond                   23           18
COC(=O)c1cc(Br)n[nH]1 + Cl -> COC(=O)c1cc(Cl)n[nH]1 + Br                                exchange of bromine for chlorine                 4            4
COC(=O)c1cc(Br)n[nH]1 + O[N+](=O)[O-] -> COC(=O)c1[nH]nc(Br)c1[N+](=O)[O-] + O          nitration of the aromatic ring with nitric acid  -78          -72
CC(N=[N+]=[N-])C1CO1 + ClCl -> CC(N=[N+]=[N-])C1OC1Cl + Cl                              chlorination of a saturated carbon               -126         -124
CC(N=[N+]=[N-])C1CO1 + [H][H] -> CC(N)C1CO1 + N#N                                       reduction of the azide with hydrogen             -323         -330
CC(N=[N+]=[N-])C1CO1 + ClCl -> [N-]=[N+]=NC(CCl)C1CO1 + Cl                              chlorination of a saturated carbon               -111         -110
CC(N=[N+]=[N-])C1CO1 + C#C -> CC(C1CO1)n1ccnn1                                          addition of acetylene to the azide               -277         -224
CCC(Cl)c1ccc(Cl)cc1 + ClCl -> CCC(Cl)c1ccc(Cl)c(Cl)c1 + Cl                              chlorination of the aromatic ring                -114         -111
CCC(Cl)c1ccc(Cl)cc1 -> CC=Cc1ccc(Cl)cc1 + Cl                                            loss of hydrogen chloride                        49           3
CCC(Cl)c1ccc(Cl)cc1 + ClCl -> CCC(Cl)(Cl)c1ccc(Cl)cc1 + Cl                              chlorination of a saturated carbon               -110         -105
CCC(Cl)c1ccc(Cl)cc1 + O[N+](=O)[O-] -> CCC(Cl)c1ccc(Cl)c([N+](=O)[O-])c1 + O            nitration of the aromatic ring with nitric acid  -96          -90
C#Cc1cc2ccccc2[nH]1 + O[N+](=O)[O-] -> C#Cc1[nH]c2ccccc2c1[N+](=O)[O-] + O              nitration of the aromatic ring with nitric acid  -118         -112
C#Cc1cc2ccccc2[nH]1 + O[N+](=O)[O-] -> C#Cc1cc2cccc([N+](=O)[O-])c2[nH]1 + O            nitration of the aromatic ring with nitric acid  -140         -133
C#Cc1cc2ccccc2[nH]1 + C -> C#C + Cc1cc2ccccc2[nH]1                                      exchange of groups with methane                  30           29
C#Cc1cc2ccccc2[nH]1 + ClCl -> C#Cc1cc2ccc(Cl)cc2[nH]1 + Cl                              chlorination of the aromatic ring                -123         -121